# Computed geometry of Fc1ccc(C=C=CCOc2ccccc2)cc1, C16H13FO (gas phase, Å, at the energy minimum)

Rotational constants (GHz): 0.632, 0.269, 0.198

31
Fc1ccc(C=C=CCOc2ccccc2)cc1 C16H13FO
H -0.131 2.283 3.633
H 1.787 0.781 2.919
C -0.075 -1.790 1.983
C -0.180 2.410 -2.349
C 0.097 2.605 0.421
C -0.044 -3.360 -1.954
O 0.281 2.811 1.759
C 0.351 -0.597 2.332
H 1.100 -0.708 -0.226
H -0.483 -2.438 2.751
H -0.286 2.331 -3.421
C 0.600 -1.645 -0.428
C 0.561 3.449 -1.787
C -0.681 -3.533 0.333
H 1.273 4.346 0.039
C 0.602 -2.158 -1.717
C -0.045 -2.322 0.612
H 1.094 -1.642 -2.528
H -1.174 -4.998 -1.180
C -0.777 1.477 -1.515
C -0.686 -4.062 -0.952
H -1.108 0.813 0.493
H -1.190 1.511 2.448
C -0.160 1.804 2.657
H -1.179 -4.069 1.130
C 0.702 3.548 -0.413
F -0.042 -3.861 -3.201
C -0.644 1.564 -0.128
H 1.034 4.184 -2.423
C 0.752 0.606 2.646
H -1.349 0.661 -1.933